Geometry (calculated, isolated molecules, Å, at the energy minimum)

15
C4H8O2S
H 2.092 -1.170 0.135
C -1.759 0.264 0.477
H -0.100 -1.043 1.115
H -2.513 -0.524 0.500
H -0.405 1.924 2.094
H -1.972 0.940 -0.352
C 0.487 0.054 -0.575
S 2.046 -1.458 -2.264
H 0.195 0.786 -1.321
O -1.215 2.177 1.636
C 1.850 -0.530 -0.710
H 2.607 0.252 -0.773
O -1.971 0.945 1.710
C -0.383 -0.306 0.370
H 1.041 -2.312 -2.043

Structure: OOC/C=C/CS